# Calculated bond lengths and angles of C#CC/C(O)=C\C(=O)Cc1ccc(C#N)cc1 (isolated molecules, atoms numbered as in the SMILES, hydrogens last)

bond,length (Å)
C1#C2,1.206
C2-C3,1.460
C3-C4,1.513
C4-O5,1.340
C4=C6,1.349
C6-C7,1.455
C7=O8,1.223
C7-C9,1.523
C9-C10,1.507
C10:C11,1.393
C11:C12,1.388
C12:C13,1.394
C13-C14,1.434
C14#N15,1.158
C13:C16,1.397
C16:C17,1.385
C17:C10,1.397
C1-H18,1.062
C3-H19,1.090
C3-H20,1.089
O5-H21,0.968
C6-H22,1.081
C9-H23,1.090
C9-H24,1.088
C11-H25,1.082
C12-H26,1.080
C16-H27,1.080
C17-H28,1.082

angle,value (degrees)
C1-C2-C3,176.0
C2-C3-C4,112.1
C3-C4-O5,117.5
C3-C4-C6,124.1
O5-C4-C6,118.4
C4-C6-C7,123.6
C6-C7-O8,124.4
C6-C7-C9,115.7
O8-C7-C9,119.9
C7-C9-C10,109.3
C9-C10-C11,121.3
C9-C10-C17,119.6
C11-C10-C17,119.1
C10-C11-C12,120.8